Geometry, calculated (gas phase, Å, at the energy minimum)

CN(C)COC(=S)C[N+](=O)[O-], C5H10N2O3S

21
C5H10N2O3S
C 1.8084 -1.1485 1.1208
N 0.8987 -1.6652 0.1102
C -0.3281 -2.1964 0.6850
C 0.6917 -0.8012 -0.9669
O -0.0114 0.4247 -0.4940
C -0.3901 1.3152 -1.3769
S -0.1414 1.2935 -2.9869
C -1.0909 2.4813 -0.7113
N -1.5472 2.1122 0.6614
O -2.5613 1.4379 0.7387
O -0.8662 2.4868 1.6018
H 2.0633 -1.9508 1.8101
H 2.7227 -0.8021 0.6422
H 1.3734 -0.3218 1.6928
H -0.8958 -1.4379 1.2346
H -0.9567 -2.5946 -0.1093
H -0.0780 -3.0069 1.3665
H 1.6278 -0.4617 -1.4033
H 0.0512 -1.2425 -1.7263
H -0.4028 3.3145 -0.6060
H -1.9673 2.7634 -1.2831

Rotational constants (GHz): 1.024, 0.757, 0.517

CC(C)(C)CC(=O)c1ccccc1, C12H16O

29
C12H16O
C -2.2863 0.6609 2.2392
C -1.9638 -0.0837 0.9429
C -2.1754 -1.5795 1.1710
C -2.8945 0.4214 -0.1584
C -0.4997 0.2199 0.6090
C 0.0879 -0.3985 -0.6423
O -0.5500 -1.1215 -1.3815
C 1.5213 -0.0883 -0.9583
C 2.3125 0.7263 -0.1469
C 3.6364 0.9818 -0.4872
C 4.1782 0.4260 -1.6397
C 3.3945 -0.3887 -2.4531
C 2.0744 -0.6439 -2.1142
H -3.3221 0.4845 2.5309
H -1.6438 0.3245 3.0548
H -2.1478 1.7369 2.1190
H -1.5050 -1.9495 1.9496
H -1.9968 -2.1466 0.2612
H -3.1994 -1.7638 1.4994
H -2.7252 -0.1096 -1.0917
H -2.7435 1.4889 -0.3322
H -3.9341 0.2769 0.1391
H 0.1316 -0.0897 1.4489
H -0.3665 1.3040 0.5268
H 1.9049 1.1661 0.7515
H 4.2413 1.6146 0.1466
H 5.2068 0.6264 -1.9043
H 3.8149 -0.8232 -3.3489
H 1.4492 -1.2727 -2.7313

Rotational constants (GHz): 1.968, 0.398, 0.358

CN(/C=C/Cl)CN, C4H9ClN2

16
C4H9ClN2
C -1.4386 -0.4426 0.0552
N -0.2900 0.3051 0.5121
C 0.8283 -0.4288 0.8617
C 0.9064 -1.7638 0.9286
Cl 2.3440 -2.5309 1.5121
C -0.0179 1.5398 -0.2136
N 0.3858 1.4290 -1.5996
H -2.2516 0.2506 -0.1504
H -1.2315 -1.0274 -0.8498
H -1.7620 -1.1298 0.8357
H 1.6931 0.1656 1.1296
H 0.1120 -2.4457 0.6789
H 0.7677 2.0631 0.3289
H -0.9199 2.1478 -0.1722
H 1.2145 0.8566 -1.6923
H -0.3403 1.0116 -2.1650

Rotational constants (GHz): 4.575, 0.949, 0.857

CN(/C=C\Cl)CN, C4H9ClN2

16
C4H9ClN2
C 1.1298 0.8600 1.1461
N -0.0834 0.5410 0.4137
C -0.8036 -0.5171 0.9218
C -1.7115 -1.3555 0.3981
Cl -2.2797 -1.4191 -1.2375
C 0.0053 0.7728 -1.0256
N 0.7504 -0.1832 -1.8132
H 1.4600 1.8594 0.8700
H 0.9257 0.8520 2.2146
H 1.9462 0.1559 0.9492
H -0.6217 -0.6859 1.9765
H -2.1852 -2.0830 1.0335
H -1.0014 0.8309 -1.4236
H 0.4705 1.7503 -1.1435
H 1.6983 -0.2906 -1.4803
H 0.3003 -1.0881 -1.7998

Rotational constants (GHz): 3.488, 1.488, 1.136

N#C[C@@](O)(Cl)CO, C3H4ClNO2

11
C3H4ClNO2
N -0.6891 -0.2122 -2.8826
C -0.1812 -0.0913 -1.8519
C 0.3714 0.0536 -0.5013
O 1.3658 -0.8694 -0.3119
Cl 1.0282 1.7500 -0.3714
C -0.7260 -0.0831 0.5581
O -0.1330 -0.0735 1.8333
H 1.4801 -0.9433 0.6460
H -1.4707 0.7003 0.4283
H -1.1910 -1.0584 0.4298
H 0.1456 0.8272 2.0238

Rotational constants (GHz): 2.774, 1.882, 1.481

C[Si](C)(C)COCOCC(F)F, C7H16F2O2Si

28
C7H16F2O2Si
C 2.0614 0.7398 0.0427
Si 0.5106 1.7751 0.0731
C 0.3925 2.7281 1.6712
C 0.4516 2.9282 -1.3943
C -0.9635 0.6053 -0.0541
O -0.9159 -0.2857 1.0701
C -1.8511 -1.3122 0.9922
O -1.6044 -2.1978 -0.0703
C -0.3696 -2.8658 0.0545
C -0.0970 -3.5321 -1.2657
F 1.0023 -4.3202 -1.1408
F 0.1807 -2.5983 -2.2100
H 2.1400 0.1739 -0.8869
H 2.0604 0.0297 0.8706
H 2.9547 1.3591 0.1346
H 1.2549 3.3825 1.8055
H 0.3501 2.0450 2.5198
H -0.5045 3.3486 1.6945
H 0.4992 2.3753 -2.3332
H -0.4645 3.5202 -1.3985
H 1.2935 3.6216 -1.3751
H -0.9152 0.0332 -0.9864
H -1.9194 1.1445 -0.0524
H -2.8543 -0.9233 0.8085
H -1.8013 -1.8360 1.9495
H -0.4103 -3.6284 0.8380
H 0.4451 -2.1716 0.2678
H -0.9260 -4.1388 -1.6250

Rotational constants (GHz): 1.204, 0.380, 0.337